# Bond dissociation enthalpies (computed, gas phase, 298.15 K, machine-learned potential, ±0.5 kcal/mol)

## O=C(O)C1CC(C(=O)O)C(=O)O1

bond: radicals formed; bond dissociation enthalpy (kcal/mol)
C-O: O=[C]C1CC(C(=O)O)C(=O)O1 + [OH]; 110.2
C-C: O=[C]O + O=C(O)C1C[CH]OC1=O; 88.3
C-C: O=C1[CH]CC(C(=O)O)O1 + O=[C]O; 85.9
C-O: O=[C]C1CC(C(=O)O)OC1=O + [OH]; 111.8
O-H: [O]C(=O)C1CC(C(=O)O)C(=O)O1 + [H]; 112.4
C-H: O=C(O)[C]1CC(C(=O)O)C(=O)O1 + [H]; 90.6
C-H: O=C(O)C1[CH]C(C(=O)O)C(=O)O1 + [H]; 100.9
C-H: O=C(O)[C]1CC(C(=O)O)OC1=O + [H]; 90.9
O-H: [O]C(=O)C1CC(C(=O)O)OC1=O + [H]; 112.6

## CC(=O)Nc1ccc2ccc(C(C)C)cc2n1

C-C: [CH3] + CC(C)c1ccc2ccc(N[C]=O)nc2c1; 88.3
C-N: C[C]=O + CC(C)c1ccc2ccc([NH])nc2c1; 87.0
C-N: CC([NH])=O + CC(C)c1ccc2cc[c]nc2c1; 110.1
C-C: CC(=O)Nc1ccc2cc[c]cc2n1 + C[CH]C; 101.2
C-C: C[CH]c1ccc2ccc(NC(C)=O)nc2c1 + [CH3]; 75.8
C-H: [CH2]C(=O)Nc1ccc2ccc(C(C)C)cc2n1 + [H]; 97.9
N-H: CC(=O)[N]c1ccc2ccc(C(C)C)cc2n1 + [H]; 104.2
C-H: CC(=O)Nc1[c]cc2ccc(C(C)C)cc2n1 + [H]; 114.0
C-H: CC(=O)Nc1c[c]c2ccc(C(C)C)cc2n1 + [H]; 112.7
C-H: CC(=O)Nc1ccc2[c]cc(C(C)C)cc2n1 + [H]; 112.7
C-H: CC(=O)Nc1ccc2c[c]c(C(C)C)cc2n1 + [H]; 112.4
C-H: C[C](C)c1ccc2ccc(NC(C)=O)nc2c1 + [H]; 86.2
C-H: [CH2]C(C)c1ccc2ccc(NC(C)=O)nc2c1 + [H]; 101.6
C-H: CC(=O)Nc1ccc2ccc(C(C)C)[c]c2n1 + [H]; 114.4

## CSCC(=O)SCC1CC1

C-S: [CH3] + O=C(C[S])SCC1CC1; 75.3
C-S: C[S] + [CH2]C(=O)SCC1CC1; 67.6
C-C: [CH2]SC + O=[C]SCC1CC1; 74.5
C-S: CSC[C]=O + [S]CC1CC1; 76.1
C-S: CSCC(=O)[S] + [CH2]C1CC1; 70.5
C-C: [CH2]SC(=O)CSC + [CH]1CC1; 93.3
C-H: [CH2]SCC(=O)SCC1CC1 + [H]; 94.6
C-H: CS[CH]C(=O)SCC1CC1 + [H]; 84.5
C-H: CSCC(=O)S[CH]C1CC1 + [H]; 93.4
C-H: CSCC(=O)SC[C]1CC1 + [H]; 107.4
C-H: CSCC(=O)SCC1[CH]C1 + [H]; 108.8

## CC(C)c1cscc1[N+](=O)[O-]

C-C: [CH3] + C[CH]c1cscc1[N+](=O)[O-]; 77.4
C-C: C[CH]C + O=[N+]([O-])c1[c]csc1; 105.7
C-H: [CH2]C(C)c1cscc1[N+](=O)[O-] + [H]; 102.2
C-H: C[C](C)c1cscc1[N+](=O)[O-] + [H]; 90.5
C-H: CC(C)c1[c]scc1[N+](=O)[O-] + [H]; 117.6
C-H: CC(C)c1cs[c]c1[N+](=O)[O-] + [H]; 120.0
C-N: CC(C)c1[c]csc1 + O=[N+][O-]; 73.4

## NC(S)c1ccccc1

C-N: [NH2] + S[CH]c1ccccc1; 71.0
C-S: N[CH]c1ccccc1 + [SH]; 56.5
C-C: N[CH]S + [c]1ccccc1; 92.4
N-H: [NH]C(S)c1ccccc1 + [H]; 99.3
C-H: N[C](S)c1ccccc1 + [H]; 79.5
S-H: NC([S])c1ccccc1 + [H]; 87.3
C-H: NC(S)c1[c]cccc1 + [H]; 112.8
C-H: NC(S)c1c[c]ccc1 + [H]; 112.7
C-H: NC(S)c1cc[c]cc1 + [H]; 112.9

## COC(=O)c1ccc(OP(=O)(OC)OC)o1

C-O: [CH3] + COP(=O)(OC)Oc1ccc(C([O])=O)o1; 88.4
C-O: C[O] + COP(=O)(OC)Oc1ccc([C]=O)o1; 99.0
C-C: CO[C]=O + COP(=O)(OC)Oc1cc[c]o1; 115.4
C-O: COC(=O)c1cc[c]o1 + COP([O])(=O)OC; 111.3
O-P: COC(=O)c1ccc([O])o1 + CO[P](=O)OC; 71.0
O-P: COC(=O)c1ccc(O[P](=O)OC)o1 + C[O]; 112.7
C-O: COC(=O)c1ccc(OP([O])(=O)OC)o1 + [CH3]; 92.1
C-H: [CH2]OC(=O)c1ccc(OP(=O)(OC)OC)o1 + [H]; 99.2
C-H: COC(=O)c1[c]cc(OP(=O)(OC)OC)o1 + [H]; 120.5
C-H: COC(=O)c1c[c]c(OP(=O)(OC)OC)o1 + [H]; 122.7
C-H: [CH2]OP(=O)(OC)Oc1ccc(C(=O)OC)o1 + [H]; 100.6

## CC(=O)Nc1ccc(C)cn1

C-C: [CH3] + Cc1ccc(N[C]=O)nc1; 88.3
C-N: C[C]=O + Cc1ccc([NH])nc1; 86.4
C-N: CC([NH])=O + Cc1cc[c]nc1; 110.7
C-C: CC(=O)Nc1cc[c]cn1 + [CH3]; 104.7
C-H: [CH2]C(=O)Nc1ccc(C)cn1 + [H]; 97.8
N-H: CC(=O)[N]c1ccc(C)cn1 + [H]; 101.0
C-H: CC(=O)Nc1[c]cc(C)cn1 + [H]; 114.0
C-H: CC(=O)Nc1c[c]c(C)cn1 + [H]; 112.0
C-H: [CH2]c1ccc(NC(C)=O)nc1 + [H]; 89.3
C-H: CC(=O)Nc1ccc(C)[c]n1 + [H]; 107.7

## CN(C)C1CCC(C=O)CC1

C-N: [CH3] + C[N]C1CCC(C=O)CC1; 76.7
C-N: C[N]C + O=CC1CC[CH]CC1; 77.4
C-C: CN(C)C1CC[CH]CC1 + [CH]=O; 82.9
C-H: [CH2]N(C)C1CCC(C=O)CC1 + [H]; 92.6
C-H: CN(C)[C]1CCC(C=O)CC1 + [H]; 91.8
C-H: CN(C)C1[CH]CC(C=O)CC1 + [H]; 98.9
C-H: CN(C)C1C[CH]C(C=O)CC1 + [H]; 99.2
C-H: CN(C)C1CC[C](C=O)CC1 + [H]; 86.1
C-H: CN(C)C1CCC([C]=O)CC1 + [H]; 88.9